Electron affinities of radicals, calculated (isolated molecules, 298.15 K, ±0.5 kcal/mol)

radical: anion; electron affinity (kcal/mol)
- [CH2]C(=O)OC1CCN(C2CC2)C1: [CH2-]C(=O)OC1CCN(C2CC2)C1; 42.5
- [CH2]C(=O)OC1CCN(CN)C1: [CH2-]C(=O)OC1CCN(CN)C1; 44.2
- CC(=O)OC1CCN(C[NH])C1: CC(=O)OC1CCN(C[NH-])C1; 26.3
- [CH2]C(=O)OC1CCN(Cl)C1: [CH2-]C(=O)OC1CCN(Cl)C1; 46.9
- [CH2]C(=O)OC1CCN(N)C1: [CH2-]C(=O)OC1CCN(N)C1; 44.0
- CC(=O)OC1CCN([NH])C1: CC(=O)OC1CCN([NH-])C1; 7.6
- [CH2]C(=O)OC1CCN(S(C)(=O)=O)C1: [CH2-]C(=O)OC1CCN(S(C)(=O)=O)C1; 55.7
- [CH2]S(=O)(=O)N1CCC(OC(C)=O)C1: [CH2-]S(=O)(=O)N1CCC(OC(C)=O)C1; 53.3
- [CH2]C(=O)OC1CCN(c2ccccc2)C1: [CH2-]C(=O)OC1CCN(c2ccccc2)C1; 46.8